Calculated heats of reaction (gas phase, 298.15 K, ±0.03 eV)

reaction: type | reaction enthalpy (eV)
Oc1cc(O)on1 + O[N+](=O)[O-] (nitric acid) -> O=[N+]([O-])c1c(O)noc1O + O (water): nitration of the aromatic ring with nitric acid | -1.272
Oc1cc(O)on1 + ClCl (chlorine) -> Oc1noc(O)c1Cl + Cl (hydrogen chloride): chlorination of the aromatic ring | -0.984